Bond dissociation enthalpy by substituent (calculated, isolated molecules, 298.15 K, from a machine-learned potential, ±0.5 kcal/mol)

substituent: molecule | product | bond dissociation enthalpy (kcal/mol)
formyl: NCNC(=O)NCC=O | [NH]C(=O)NCN + [CH2]C=O | 82.8
mercapto: NCNC(=O)NCS | [NH]C(=O)NCN + [CH2]S | 85.3
carboxy: NCNC(=O)NCC(=O)O | [NH]C(=O)NCN + [CH2]C(=O)O | 86.6
methylsulfonyl: CS(=O)(=O)CNC(=O)NCN | [CH2]S(C)(=O)=O + [NH]C(=O)NCN | 95.3
fluoro: NCNC(=O)NCF | [NH]C(=O)NCN + [CH2]F | 96.3